A relaxed molecule: calculated positions (Å); atoms in the order of the SMILES, hydrogens last

Positions:
C1 1.867 2.420 0.012
C2 1.417 2.181 -1.218
C3 1.615 0.890 -1.952
C4 0.297 0.141 -2.130
C5 -0.210 -0.420 -0.829
O6 0.485 -0.709 0.108
O7 -1.560 -0.567 -0.877
C8 -2.339 -1.142 0.146
O9 -3.510 -0.941 0.077
C10 -1.650 -1.959 1.185
B11 -0.840 -1.055 2.210
O12 0.139 -1.544 3.024
O13 -1.247 0.231 2.373
H14 1.682 3.365 0.503
H15 2.426 1.671 0.557
H16 0.845 2.946 -1.733
H17 2.319 0.259 -1.410
H18 2.033 1.086 -2.940
H19 0.420 -0.709 -2.805
H20 -0.476 0.776 -2.561
H21 -2.435 -2.506 1.707
H22 -0.971 -2.671 0.716
H23 0.405 -2.439 2.819
H24 -0.717 0.700 3.021

SMILES: C=CCCC(=O)OC(=O)CB(O)O